**Dissociation curves, computed (isolated molecules, molecules kept rigid in the shapes that they have in contact, zero with the same shapes far apart, from a machine-learned potential, ±0.4 kJ/mol)**

NC(=O)NC=O and aniline, Nc1ccccc1, H···C:

distance (Å),energy (kJ/mol)
1.87,-24.2
2.07,-38.0
2.27,-41.3
2.47,-39.4
2.67,-35.2
2.97,-28.1
3.27,-21.8
3.77,-14.1
4.27,-9.3
5.27,-4.4
6.27,-2.3
8.27,-0.8

C#CC/C=N/N and chloromethane, CCl, C···Cl:

distance (Å),energy (kJ/mol)
3.02,-8.5
3.22,-16.4
3.42,-18.2
3.62,-17.1
3.82,-15.0
4.12,-11.6
4.42,-8.7
4.92,-5.4
5.42,-3.4
6.42,-1.5
7.42,-0.8
9.42,-0.3

O=C[C@@H]1CS1 and aniline, Nc1ccccc1, C···C:

distance (Å),energy (kJ/mol)
2.74,-17.3
2.94,-29.4
3.14,-32.2
3.34,-30.6
3.54,-27.2
3.84,-21.4
4.14,-16.4
4.64,-10.4
5.14,-6.6
6.14,-3.0
7.14,-1.6
9.14,-0.5

formamide, NC=O and acrolein, C=CC=O, H···O:

distance (Å),energy (kJ/mol)
1.54,-13.7
1.74,-33.7
1.94,-38.1
2.14,-35.7
2.34,-31.1
2.64,-23.9
2.94,-17.9
3.44,-11.3
3.94,-7.4
4.94,-3.6
5.94,-2.0
7.94,-0.9

CCC[SiH3] and ethylene oxide, C1CO1, Si···O:

distance (Å),energy (kJ/mol)
2.73,-7.6
2.93,-14.0
3.13,-15.5
3.33,-14.6
3.53,-12.8
3.83,-9.8
4.13,-7.2
4.63,-4.3
5.13,-2.6
6.13,-1.1
7.13,-0.5
9.13,-0.2

C[P@@H]C(F)F and ethane, CC, P···C:

distance (Å),energy (kJ/mol)
3.68,-2.8
3.88,-6.2
4.08,-6.9
4.28,-6.4
4.48,-5.5
4.78,-4.0
5.08,-2.9
5.58,-1.6
6.08,-1.0
7.08,-0.4
8.08,-0.2
10.08,0.0